Computed geometry (gas phase, Å, at the energy minimum)

**CC(C)(C)Cc1cccc(C(N)=O)c1, C12H17NO**

Rotational constants (GHz): 1.315, 0.384, 0.324

31
CC(C)(C)Cc1cccc(C(N)=O)c1 C12H17NO
H 1.5714 0.3347 3.4420
C 2.2402 -0.9599 0.3851
H 3.0526 -1.3069 2.3524
H -1.3846 -0.5615 -2.3476
C 1.2841 -0.2659 -0.3529
C 1.4988 0.1684 2.3764
H -3.0068 2.5585 -1.0403
H -3.5927 0.0415 0.6073
H -1.2078 -1.3507 -0.7786
H -1.9995 -0.1620 1.3358
H -0.7694 2.3742 -0.1081
C -1.8311 -0.6697 -1.3576
C -0.6051 1.3884 -0.5513
H -2.8115 -1.1324 -1.4799
H -3.8660 1.1317 -1.6274
H 1.2220 -0.4593 -1.4156
C -1.9748 0.6848 -0.6692
H -2.7215 1.4480 1.2219
C -2.6042 0.4918 0.7076
O 2.7866 -2.4059 -1.4204
H -0.2223 1.5521 -1.5616
H -0.0875 1.5849 2.1149
C 0.4318 0.6542 0.2528
H 4.6846 -1.6290 0.9437
H -2.4590 1.7368 -2.5055
C 3.1151 -1.9219 -0.3539
H 4.9381 -2.7825 -0.2998
N 4.2962 -2.2442 0.2542
C -2.8796 1.5822 -1.5109
C 2.3432 -0.7468 1.7589
C 0.5590 0.8665 1.6275

**CC(C)(C)Cc1cccc([C@H]2CO2)c1, C13H18O**

Rotational constants (GHz): 1.141, 0.418, 0.340

32
CC(C)(C)Cc1cccc([C@H]2CO2)c1 C13H18O
H 0.9682 1.0479 -2.2446
C 1.1030 -3.4427 0.2856
C -0.7396 3.1145 -1.6480
C 0.6941 -4.1425 -0.9363
C -1.1017 -0.1101 1.7737
H 1.8589 2.3592 -1.4685
H 1.6437 -4.0145 1.0319
H -2.1027 1.4072 -0.1453
C 1.1563 1.5438 -1.2903
C -0.7034 -1.1233 2.6370
H 0.8668 3.5827 0.5006
C -0.0502 -1.2496 -0.0540
O 1.8194 -3.2653 -0.9388
H -0.9634 2.6609 -2.6148
H -0.9626 -1.0723 3.6852
C 0.0308 -2.2010 2.1551
H -1.6652 3.5287 -1.2451
H 0.3486 -2.9883 2.8268
H -0.7436 3.1681 1.0928
H -1.3921 0.5404 -1.4978
H -0.0447 3.9388 -1.8146
H -0.1722 -3.7743 -1.4726
H 0.9292 -5.1919 -1.0597
C -0.7722 -0.1548 0.4171
C 0.1647 2.7604 0.6445
H 0.2226 -1.3071 -1.1005
H 1.6346 0.8260 -0.6246
C 0.3522 -2.2718 0.8029
C -1.1756 0.9580 -0.5111
C -0.1379 2.0875 -0.6913
H -1.6732 0.7270 2.1537
H 0.6074 2.0582 1.3508